Calculated positions (Å), relaxed molecules. Atoms in the order of the SMILES, hydrogens last

## C[S@](=O)CSC(=O)CC(F)F

atom x y z
C1 0.362 -0.970 -2.109
S2 -1.267 -0.434 -2.640
O3 -1.096 0.207 -3.963
C4 -1.444 0.953 -1.474
S5 -1.693 0.415 0.217
C6 -0.080 0.722 0.876
O7 0.838 1.183 0.245
C8 0.050 0.337 2.333
C9 1.244 -0.567 2.509
F10 1.027 -1.731 1.837
F11 1.386 -0.879 3.818
H12 1.050 -0.131 -2.175
H13 0.312 -1.366 -1.097
H14 0.649 -1.758 -2.801
H15 -2.327 1.494 -1.806
H16 -0.559 1.585 -1.533
H17 0.210 1.247 2.910
H18 -0.838 -0.172 2.703
H19 2.175 -0.137 2.146

## COCC(=O)CCC(=O)C(F)(F)F

atom x y z
C1 3.148 -1.780 -1.599
O2 1.979 -1.465 -0.874
C3 2.071 -0.198 -0.276
C4 0.784 0.140 0.445
O5 0.758 1.060 1.230
C6 -0.438 -0.690 0.131
C7 -1.672 -0.122 0.799
C8 -2.051 1.210 0.210
O9 -1.595 1.676 -0.798
C10 -3.147 1.982 0.976
F11 -4.248 1.223 1.065
F12 -3.468 3.113 0.380
F13 -2.744 2.255 2.219
H14 4.023 -1.794 -0.944
H15 3.003 -2.766 -2.029
H16 3.318 -1.055 -2.400
H17 2.893 -0.146 0.444
H18 2.236 0.584 -1.029
H19 -0.551 -0.736 -0.951
H20 -0.243 -1.712 0.457
H21 -2.528 -0.788 0.674
H22 -1.523 0.006 1.871

## O=C[C@H]1N[C@@H]1[C@H]1CO1

atom x y z
O1 2.643 0.449 -1.487
C2 1.624 -0.056 -1.903
C3 0.656 -0.739 -1.013
N4 1.109 -1.062 0.341
C5 0.200 0.057 0.169
C6 -1.171 -0.136 0.698
C7 -1.743 0.802 1.660
O8 -2.132 0.834 0.283
H9 1.369 -0.018 -2.973
H10 -0.030 -1.440 -1.468
H11 2.057 -0.703 0.430
H12 0.604 1.061 0.242
H13 -1.522 -1.163 0.694
H14 -2.510 0.465 2.344
H15 -1.151 1.649 1.984

## O=P(O)(O)c1ccc(F)cc1

atom x y z
O1 0.167 2.950 0.369
P2 -0.766 1.861 0.097
O3 -1.960 1.646 1.114
O4 -1.566 2.033 -1.274
C5 -0.029 0.243 0.060
C6 1.321 0.122 0.388
C7 1.939 -1.122 0.364
C8 1.183 -2.224 0.008
F9 1.772 -3.426 -0.021
C10 -0.159 -2.136 -0.325
C11 -0.764 -0.889 -0.296
H12 -2.441 2.459 1.296
H13 -1.050 2.545 -1.904
H14 1.878 1.007 0.659
H15 2.982 -1.244 0.614
H16 -0.701 -3.028 -0.598
H17 -1.810 -0.797 -0.555